Bond dissociation enthalpy by substituent (calculated, gas phase, 298.15 K, from a machine-learned potential, ±2 kJ/mol)

substituent: molecule | product | bond dissociation enthalpy (kJ/mol)
ethynyl: C#CC(C)(OC)OC | C#CC(C)(O[CH2])OC + [H] | 406
difluoromethyl: COC(C)(OC)C(F)F | [CH2]OC(C)(OC)C(F)F + [H] | 404
acetamido: COC(C)(NC(C)=O)OC | [CH2]OC(C)(NC(C)=O)OC + [H] | 406
4-aminophenyl: COC(C)(OC)c1ccc(N)cc1 | [CH2]OC(C)(OC)c1ccc(N)cc1 + [H] | 402
aminomethyl: COC(C)(CN)OC | [CH2]OC(C)(CN)OC + [H] | 400
2-furyl: COC(C)(OC)c1ccco1 | [CH2]OC(C)(OC)c1ccco1 + [H] | 404
4-(trifluoromethyl)phenyl: COC(C)(OC)c1ccc(C(F)(F)F)cc1 | [CH2]OC(C)(OC)c1ccc(C(F)(F)F)cc1 + [H] | 404
phenyl: COC(C)(OC)c1ccccc1 | [CH2]OC(C)(OC)c1ccccc1 + [H] | 403
4-methylphenyl: COC(C)(OC)c1ccc(C)cc1 | [CH2]OC(C)(OC)c1ccc(C)cc1 + [H] | 406
amino: COC(C)(N)OC | [CH2]OC(C)(N)OC + [H] | 402
chloro: COC(C)(Cl)OC | [CH2]OC(C)(Cl)OC + [H] | 410
chloromethyl: COC(C)(CCl)OC | [CH2]OC(C)(CCl)OC + [H] | 404
benzyl: COC(C)(Cc1ccccc1)OC | [CH2]OC(C)(Cc1ccccc1)OC + [H] | 401
phenoxy: COC(C)(OC)Oc1ccccc1 | [CH2]OC(C)(OC)Oc1ccccc1 + [H] | 412
carboxymethyl: COC(C)(CC(=O)O)OC | [CH2]OC(C)(CC(=O)O)OC + [H] | 404
oxiranyl: COC(C)(OC)C1CO1 | [CH2]OC(C)(OC)C1CO1 + [H] | 403
nitro: COC(C)(OC)[N+](=O)[O-] | [CH2]OC(C)(OC)[N+](=O)[O-] + [H] | 413
propynyl: CC#CC(C)(OC)OC | [CH2]OC(C)(C#CC)OC + [H] | 408
4-fluorophenyl: COC(C)(OC)c1ccc(F)cc1 | [CH2]OC(C)(OC)c1ccc(F)cc1 + [H] | 404
cyano: COC(C)(C#N)OC | [CH2]OC(C)(C#N)OC + [H] | 407

isopropyl: COc1cccc(C(C)C)c1 | COc1cc[c]c(C(C)C)c1 + [H] | 473
acetoxy: COc1cccc(OC(C)=O)c1 | COc1cc[c]c(OC(C)=O)c1 + [H] | 481
cyano: COc1cccc(C#N)c1 | COc1cc[c]c(C#N)c1 + [H] | 483
acetyl: COc1cccc(C(C)=O)c1 | COc1cc[c]c(C(C)=O)c1 + [H] | 472
methylthio: COc1cccc(SC)c1 | COc1cc[c]c(SC)c1 + [H] | 474
methylsulfonyl: COc1cccc(S(C)(=O)=O)c1 | COc1cc[c]c(S(C)(=O)=O)c1 + [H] | 483
mercapto: COc1cccc(S)c1 | COc1cc[c]c(S)c1 + [H] | 476
methoxycarbonyl: COC(=O)c1cccc(OC)c1 | COC(=O)c1[c]ccc(OC)c1 + [H] | 480
methyl: COc1cccc(C)c1 | COc1cc[c]c(C)c1 + [H] | 475
bromo: COc1cccc(Br)c1 | COc1cc[c]c(Br)c1 + [H] | 481
carbamoyl: COc1cccc(C(N)=O)c1 | COc1cc[c]c(C(N)=O)c1 + [H] | 468
methoxy: COc1cccc(OC)c1 | COc1[c]ccc(OC)c1 + [H] | 475
nitro: COc1cccc([N+](=O)[O-])c1 | COc1cc[c]c([N+](=O)[O-])c1 + [H] | 487
aminomethyl: COc1cccc(CN)c1 | COc1cc[c]c(CN)c1 + [H] | 475
dimethylamino: COc1cccc(N(C)C)c1 | COc1cc[c]c(N(C)C)c1 + [H] | 469
amino: COc1cccc(N)c1 | COc1cc[c]c(N)c1 + [H] | 478
tert-butyl: COc1cccc(C(C)(C)C)c1 | COc1cc[c]c(C(C)(C)C)c1 + [H] | 470
benzyl: COc1cccc(Cc2ccccc2)c1 | COc1cc[c]c(Cc2ccccc2)c1 + [H] | 475
vinyl: C=Cc1cccc(OC)c1 | C=Cc1[c]ccc(OC)c1 + [H] | 474
ethyl: CCc1cccc(OC)c1 | CCc1[c]ccc(OC)c1 + [H] | 475